# Ge11 clusters (±0.5 kcal/mol), computed

{"isomer": "A", "shape": "compact", "relative energy (kcal/mol)": "0"}
{"isomer": "B", "shape": "compact", "relative energy (kcal/mol)": "6"}
{"isomer": "C", "shape": "round", "relative energy (kcal/mol)": "7"}
{"isomer": "D", "shape": "round", "relative energy (kcal/mol)": "7"}
{"isomer": "E", "shape": "round", "relative energy (kcal/mol)": "10"}
{"isomer": "F", "shape": "compact", "relative energy (kcal/mol)": "11"}

Isomer A (Å):
atom,x,y,z
Ge,-2.046,1.356,0.298
Ge,1.500,-2.001,-0.185
Ge,1.406,1.366,2.449
Ge,-0.894,0.012,2.235
Ge,1.370,-1.296,2.365
Ge,-0.681,-2.390,1.069
Ge,1.227,0.344,-1.870
Ge,-0.874,-0.555,-0.725
Ge,2.707,0.173,0.615
Ge,3.399,-0.996,-1.508
Ge,0.384,1.721,0.114

Isomer B (Å):
atom,x,y,z
Ge,2.038,-2.513,2.164
Ge,-0.281,-1.589,-1.468
Ge,1.516,-0.023,2.024
Ge,-0.453,-1.383,2.926
Ge,-1.654,-2.365,0.559
Ge,0.821,-3.487,-0.206
Ge,-1.337,0.124,1.096
Ge,-0.273,-3.863,2.139
Ge,2.383,-1.462,-0.137
Ge,2.908,1.088,0.113
Ge,0.592,0.487,-0.420

Isomer C (Å):
Ge (-1.39, -1.07, -0.19); Ge (0.66, -1.42, -2.26); Ge (1.01, -2.13, 0.29); Ge (0.80, 1.27, -2.40); Ge (0.38, 0.25, 1.33); Ge (1.52, 2.09, 0.07); Ge (-1.49, -0.15, -2.52); Ge (2.79, -2.52, -1.43); Ge (-1.06, 1.59, -0.51); Ge (2.42, -0.10, -0.74); Ge (-0.69, -1.91, 2.10)

---

# Se9 clusters (machine-learned potential, ±0.05 eV)

| isomer | shape | neighbours per atom | mean bond (Å) | relative energy (eV) |
| --- | --- | --- | --- | --- |
| A | compact | 2.0 | 2.33 | 0.0 |
| B | flattened | 2.0 | 2.33 | 0.1 |
| C | compact | 2.0 | 2.35 | 0.5 |
| D | flattened | 2.0 | 2.33 | 0.5 |
| E | compact | 2.0 | 2.34 | 0.7 |
| F | compact | 2.0 | 2.37 | 0.7 |

Isomer A (Å):
atom,x,y,z
Se,-1.602,0.958,-1.436
Se,-1.832,-1.453,1.921
Se,0.397,0.832,-2.621
Se,-2.588,-1.125,-1.629
Se,2.380,1.218,0.485
Se,0.202,-0.663,2.722
Se,1.736,-0.328,-1.111
Se,0.481,1.467,1.830
Se,-1.387,-2.460,-0.127

Isomer B (Å):
atom,x,y,z
Se,-1.615,-2.555,0.642
Se,1.919,-2.521,-0.102
Se,0.720,2.516,-1.070
Se,-1.360,1.764,-1.759
Se,2.079,-0.338,0.649
Se,2.294,0.843,-1.368
Se,-2.388,1.131,0.255
Se,-0.124,-2.705,-1.167
Se,-3.136,-1.017,-0.185

Isomer C (Å):
Se -1.347 1.481 -1.792
Se 0.985 -1.673 -2.241
Se -0.355 -2.781 -0.711
Se -2.326 -1.523 -0.500
Se -2.118 -0.319 1.394
Se 2.577 -0.576 -0.966
Se 1.940 1.681 -0.892
Se 0.954 2.005 1.109
Se -1.477 1.914 0.336

---

# Si9 clusters (±0.5 kcal/mol)

isomer,shape,relative energy (kcal/mol)
A,round,0
B,compact,9
C,compact,12
D,compact,14
E,compact,16
F,compact,17
G,compact,19

Isomer A (Å):
atom,x,y,z
Si,1.115,-1.441,0.273
Si,-0.691,2.178,0.051
Si,0.774,-0.613,2.455
Si,0.123,0.392,-1.481
Si,-0.935,-1.663,-0.871
Si,-0.978,-0.154,0.942
Si,1.454,2.334,-1.088
Si,2.561,0.176,-0.990
Si,1.391,1.166,0.987

Isomer B (Å):
Si -2.012 -1.397 1.201
Si -1.576 -0.451 -0.894
Si 1.725 0.332 1.738
Si -0.059 -0.707 2.845
Si -1.028 0.909 1.024
Si 0.372 -1.131 0.214
Si 1.358 -2.378 2.067
Si -2.215 0.136 2.989
Si 2.692 -1.357 0.374

Isomer C (Å):
Si 1.994 2.535 -0.871
Si 0.255 0.873 -1.682
Si -0.531 3.046 -0.553
Si -0.591 0.227 2.353
Si -1.693 0.873 0.160
Si 0.826 1.425 0.872
Si 2.388 0.235 -0.456
Si -0.973 2.531 1.948
Si 0.148 -0.923 0.146

---

# Zn12 clusters (machine-learned potential, ±0.5 kcal/mol)

| isomer | shape | neighbours per atom | mean bond (Å) | relative energy (kcal/mol) |
| --- | --- | --- | --- | --- |
| A | compact | 4.5 | 2.63 | 0 |
| B | compact | 4.5 | 2.63 | 4 |
| C | compact | 4.5 | 2.65 | 5 |
| D | compact | 4.7 | 2.66 | 6 |
| E | compact | 4.7 | 2.67 | 7 |
| F | compact | 4.3 | 2.64 | 8 |

Isomer A (Å):
12
Zn12
Zn     -2.213     -0.973     -1.884
Zn     -1.090     -3.297     -1.646
Zn      1.395      0.738     -2.977
Zn      2.122     -1.168     -1.416
Zn     -0.443      2.070     -4.241
Zn      0.036     -1.441     -3.137
Zn     -0.122      0.294     -0.947
Zn     -2.669      0.963     -3.553
Zn      0.956     -3.140      0.058
Zn      1.178     -0.776      1.012
Zn      1.422     -3.502     -2.436
Zn     -1.238     -1.663      0.421

Isomer B (Å):
atom,x,y,z
Zn,-1.294,0.766,-0.881
Zn,0.304,1.765,0.886
Zn,1.137,0.221,2.779
Zn,2.698,0.617,0.753
Zn,-0.501,-3.157,0.691
Zn,0.069,-1.440,-1.084
Zn,1.220,0.950,-1.479
Zn,-3.130,-1.378,2.474
Zn,-2.697,-3.944,1.846
Zn,2.642,-1.186,-1.106
Zn,-0.889,-0.513,1.335
Zn,1.562,-1.776,1.168

Isomer C (Å):
Zn (1.45, 0.92, -2.73); Zn (3.53, 1.91, -1.65); Zn (1.11, -0.67, 1.01); Zn (-0.06, 1.31, 2.18); Zn (0.15, -0.93, -1.48); Zn (-2.39, -1.08, -0.46); Zn (-1.48, -0.83, 1.98); Zn (-1.61, 0.90, -1.92); Zn (0.20, 1.56, -0.31); Zn (-2.38, 1.32, 0.69); Zn (-0.42, -2.64, 0.36); Zn (2.75, 1.31, 0.70)